Calculated positions (Å) and forces (eV/Å, ±0.009), one bond to hydrogen stretched or pressed. Atoms in the order of the SMILES, hydrogens last

molecule,bond,relaxed length (Å),length (Å),"force on H, away from its neighbour (eV/Å)",energy above the relaxed shape (eV)
CC(=O)O[C@@H](C=O)Cc1ccc(C(F)(F)F)cc1,C1–H19,1.089,1.197,-2.717,0.166

**CC(=O)O[C@@H](C=O)Cc1ccc(C(F)(F)F)cc1**

atom x y z Fx Fy Fz
C1 2.706 1.994 -1.124 2.099 -0.673 1.003
C2 2.090 0.826 -1.829 0.119 -0.043 0.105
O3 1.741 0.796 -2.979 -0.016 0.025 -0.047
O4 1.951 -0.222 -0.987 -0.023 -0.032 -0.007
C5 1.305 -1.380 -1.529 0.011 0.024 0.036
C6 1.716 -2.516 -0.614 -0.004 0.007 0.013
O7 1.078 -3.530 -0.493 -0.002 -0.002 -0.008
C8 -0.209 -1.216 -1.647 0.000 0.003 -0.007
C9 -0.827 -0.612 -0.415 0.001 0.019 -0.018
C10 -1.013 0.770 -0.336 0.001 -0.016 -0.001
C11 -1.542 1.352 0.805 -0.008 0.037 -0.017
C12 -1.895 0.549 1.885 -0.006 -0.002 0.035
C13 -2.495 1.194 3.098 -0.004 0.014 0.006
F14 -2.554 0.362 4.141 0.002 0.001 -0.009
F15 -3.745 1.621 2.864 0.000 -0.004 0.001
F16 -1.792 2.268 3.484 0.002 -0.005 -0.003
C17 -1.727 -0.826 1.820 -0.010 -0.044 0.009
C18 -1.195 -1.403 0.671 0.011 -0.009 0.008
H19 3.739 1.667 -0.615 -2.346 0.741 -1.153
H20 2.869 2.797 -1.833 0.088 -0.014 0.028
H21 2.036 2.323 -0.331 0.081 -0.025 0.062
H22 1.723 -1.583 -2.518 -0.002 -0.006 -0.021
H23 2.666 -2.357 -0.076 0.001 0.000 -0.006
H24 -0.415 -0.590 -2.513 -0.003 -0.003 0.009
H25 -0.618 -2.208 -1.834 0.002 -0.005 -0.001
H26 -0.748 1.391 -1.182 0.001 0.002 -0.006
H27 -1.685 2.423 0.858 0.004 -0.013 0.001
H28 -2.009 -1.446 2.658 0.004 0.015 -0.014
H29 -1.064 -2.475 0.620 -0.002 0.009 0.002